Bond lengths and angles, computed (isolated molecules, atoms numbered as in the SMILES, hydrogens last):

**C[P@@](CCl)[C@]1(C(=O)[N+](=O)[O-])CCSC1**

bond     length (Å)
C1-P2    1.829
P2-C3    1.846
C3-Cl4   1.788
P2-C5    1.892
C5-C6    1.500
C6=O7    1.189
C6-N8    1.536
N8=O9    1.222
N8-O10   1.215
C5-C11   1.533
C11-C12  1.530
C12-S13  1.824
S13-C14  1.818
C14-C5   1.535
C1-H15   1.089
C1-H16   1.088
C1-H17   1.089
C3-H18   1.086
C3-H19   1.085
C11-H20  1.090
C11-H21  1.090
C12-H22  1.087
C12-H23  1.087
C14-H24  1.090
C14-H25  1.087

angle       value (degrees)
C1-P2-C3    98.9
C1-P2-C5    102.1
C3-P2-C5    103.6
P2-C3-Cl4   106.5
P2-C5-C6    112.9
P2-C5-C11   110.0
P2-C5-C14   106.1
C6-C5-C11   114.3
C6-C5-C14   108.0
C11-C5-C14  104.9
C5-C6-O7    128.6
C5-C6-N8    115.0
O7-C6-N8    116.4
C6-N8-O9    116.6

**CS(=O)(=O)[C@@H]1C[C@@H]1C1CCC1**

bond     length (Å)
C1-S2    1.765
S2=O3    1.436
S2=O4    1.433
S2-C5    1.753
C5-C6    1.506
C6-C7    1.497
C7-C8    1.499
C8-C9    1.549
C9-C10   1.544
C10-C11  1.544
C7-C5    1.515
C11-C8   1.547
C1-H12   1.086
C1-H13   1.087
C1-H14   1.087
C5-H15   1.081
C6-H16   1.081
C6-H17   1.079
C7-H18   1.084
C8-H19   1.089
C9-H20   1.089
C9-H21   1.091
C10-H22  1.088
C10-H23  1.087
C11-H24  1.087
C11-H25  1.091

angle     value (degrees)
C1-S2-O3  107.9
C1-S2-O4  107.7
C1-S2-C5  103.8
O3-S2-O4  119.8
O3-S2-C5  109.1
O4-S2-C5  107.4
S2-C5-C6  117.3
S2-C5-C7  124.0
C6-C5-C7  59.4
C5-C6-C7  60.6
C6-C7-C8  121.1
C6-C7-C5  60.0
C8-C7-C5  125.0
C7-C8-C9  118.9

**CS(=O)(=O)[C@@H]1C[C@H]1C1CCC1**

bond     length (Å)
C1-S2    1.766
S2=O3    1.436
S2=O4    1.433
S2-C5    1.748
C5-C6    1.506
C6-C7    1.497
C7-C8    1.495
C8-C9    1.547
C9-C10   1.544
C10-C11  1.544
C7-C5    1.507
C11-C8   1.546
C1-H12   1.087
C1-H13   1.087
C1-H14   1.086
C5-H15   1.081
C6-H16   1.080
C6-H17   1.080
C7-H18   1.083
C8-H19   1.094
C9-H20   1.088
C9-H21   1.090
C10-H22  1.087
C10-H23  1.089
C11-H24  1.090
C11-H25  1.088

angle     value (degrees)
C1-S2-O3  107.8
C1-S2-O4  107.8
C1-S2-C5  103.7
O3-S2-O4  120.1
O3-S2-C5  107.9
O4-S2-C5  108.4
S2-C5-C6  118.9
S2-C5-C7  116.8
C6-C5-C7  59.6
C5-C6-C7  60.2
C6-C7-C8  121.2
C6-C7-C5  60.2
C8-C7-C5  118.3
C7-C8-C9  118.7

**COC(=O)OC(=O)c1cc(F)c(P(C)C)s1**

bond     length (Å)
C1-O2    1.437
O2-C3    1.319
C3=O4    1.189
C3-O5    1.385
O5-C6    1.367
C6=O7    1.198
C6-C8    1.463
C8:C9    1.374
C9:C10   1.404
C10-F11  1.338
C10:C12  1.375
C12-P13  1.821
P13-C14  1.837
P13-C15  1.837
C12:S16  1.714
S16:C8   1.712
C1-H17   1.083
C1-H18   1.086
C1-H19   1.086
C9-H20   1.078
C14-H21  1.088
C14-H22  1.089
C14-H23  1.090
C15-H24  1.088
C15-H25  1.090
C15-H26  1.089

angle       value (degrees)
C1-O2-C3    113.7
O2-C3-O4    128.0
O2-C3-O5    109.1
O4-C3-O5    122.8
C3-O5-C6    114.7
O5-C6-O7    123.3
O5-C6-C8    111.1
O7-C6-C8    125.6
C6-C8-C9    124.4
C6-C8-S16   123.4
C9-C8-S16   112.2
C8-C9-C10   110.3
C9-C10-F11  121.6
C9-C10-C12  115.8

**C[C@@H]1CC[C@@H]2C[C@@H](COc3cc4c(Cl)csc4c(C#N)n3)C[C@@H]2N1**

bond      length (Å)
C1-C2     1.516
C2-C3     1.521
C3-C4     1.525
C4-C5     1.525
C5-C6     1.538
C6-C7     1.547
C7-C8     1.508
C8-O9     1.437
O9-C10    1.339
C10:C11   1.399
C11:C12   1.384
C12:C13   1.436
C13-Cl14  1.714
C13:C15   1.355
C15:S16   1.728
S16:C17   1.732
C17:C18   1.389
C18-C19   1.439
C19#N20   1.158
C18:N21   1.336
C7-C22    1.539
C22-C23   1.521
C23-N24   1.459
N24-C2    1.460
C23-C5    1.530
N21:C10   1.330
C17:C12   1.411
C1-H25    1.090
C1-H26    1.091
C1-H27    1.089
C2-H28    1.104
C3-H29    1.093
C3-H30    1.092
C4-H31    1.092
C4-H32    1.094
C5-H33    1.094
C6-H34    1.092
C6-H35    1.088
C7-H36    1.089
C8-H37    1.092
C8-H38    1.091
C11-H39   1.080
C15-H40   1.077
C22-H41   1.090
C22-H42   1.094
C23-H43   1.100
N24-H44   1.013

angle      value (degrees)
C1-C2-C3   111.9
C1-C2-N24  109.4
C3-C2-N24  107.9
C2-C3-C4   110.9
C3-C4-C5   112.0
C4-C5-C6   115.5
C4-C5-C23  113.1
C6-C5-C23  103.7
C5-C6-C7   106.1
C6-C7-C8   111.3
C6-C7-C22  105.3
C8-C7-C22  112.8
C7-C8-O9   107.2
C8-O9-C10  117.2

**C[C@@H]1CC[C@@H]2C[C@H](COc3cc4c(Cl)csc4c(C#N)n3)C[C@@H]2N1**

bond      length (Å)
C1-C2     1.517
C2-C3     1.528
C3-C4     1.526
C4-C5     1.525
C5-C6     1.530
C6-C7     1.542
C7-C8     1.513
C8-O9     1.438
O9-C10    1.342
C10:C11   1.398
C11:C12   1.385
C12:C13   1.435
C13-Cl14  1.714
C13:C15   1.355
C15:S16   1.728
S16:C17   1.732
C17:C18   1.389
C18-C19   1.439
C19#N20   1.158
C18:N21   1.336
C7-C22    1.552
C22-C23   1.529
C23-N24   1.461
N24-C2    1.460
C23-C5    1.538
N21:C10   1.329
C17:C12   1.411
C1-H25    1.090
C1-H26    1.093
C1-H27    1.088
C2-H28    1.097
C3-H29    1.095
C3-H30    1.092
C4-H31    1.094
C4-H32    1.092
C5-H33    1.095
C6-H34    1.091
C6-H35    1.090
C7-H36    1.092
C8-H37    1.090
C8-H38    1.090
C11-H39   1.080
C15-H40   1.077
C22-H41   1.089
C22-H42   1.090
C23-H43   1.093
N24-H44   1.015

angle      value (degrees)
C1-C2-C3   111.6
C1-C2-N24  108.9
C3-C2-N24  112.6
C2-C3-C4   111.0
C3-C4-C5   111.9
C4-C5-C6   115.7
C4-C5-C23  112.8
C6-C5-C23  103.0
C5-C6-C7   104.9
C6-C7-C8   113.1
C6-C7-C22  105.6
C8-C7-C22  113.9
C7-C8-O9   107.3
C8-O9-C10  117.7